Molecules relaxed and distorted: calculated positions (Å); atoms in the order of the SMILES, hydrogens last

**N#CCc1cccc(N[N+](=O)[O-])c1**

2183 meV higher:
{"atoms": ["N", "C", "C", "C", "C", "C", "C", "C", "N", "N", "O", "O", "C", "H", "H", "H", "H", "H", "H", "H"],
 "positions": [[0.229, -3.198, 3.332], [0.642, -2.298, 2.737], [1.141, -1.165, 1.961], [0.187, -0.708, 0.878], [-0.918, -1.462, 0.496], [-1.749, -1.009, -0.523], [-1.474, 0.185, -1.175], [-0.372, 0.939, -0.782], [-0.16, 2.198, -1.401], [0.844, 2.571, -2.14], [2.035, 1.865, -1.693], [0.972, 3.301, -2.937], [0.449, 0.506, 0.251], [1.347, -0.344, 2.648], [2.094, -1.454, 1.517], [-1.134, -2.396, 0.995], [-2.607, -1.595, -0.818], [-2.108, 0.53, -1.98], [-0.903, 2.54, -1.993], [1.29, 1.112, 0.554]]}

Relaxed:
{"atoms": ["N", "C", "C", "C", "C", "C", "C", "C", "N", "N", "O", "O", "C", "H", "H", "H", "H", "H", "H", "H"],
 "positions": [[0.229, -3.198, 3.332], [0.642, -2.298, 2.737], [1.141, -1.165, 1.961], [0.187, -0.708, 0.878], [-0.918, -1.462, 0.496], [-1.749, -1.009, -0.523], [-1.474, 0.185, -1.175], [-0.372, 0.939, -0.782], [-0.16, 2.198, -1.401], [1.041, 2.453, -2.066], [2.035, 1.865, -1.693], [0.972, 3.301, -2.937], [0.449, 0.506, 0.251], [1.347, -0.344, 2.648], [2.094, -1.454, 1.517], [-1.134, -2.396, 0.995], [-2.607, -1.595, -0.818], [-2.108, 0.53, -1.98], [-0.903, 2.54, -1.993], [1.29, 1.112, 0.554]]}

**CP(C)C[C@H](O)[C@H](O)[S@@](C)=O**

Relaxed:
{"atoms": ["C", "P", "C", "C", "C", "O", "C", "O", "S", "C", "O", "H", "H", "H", "H", "H", "H", "H", "H", "H", "H", "H", "H", "H", "H", "H"],
 "positions": [[-1.7, -1.975, -1.149], [-0.808, -0.681, -2.094], [0.094, -1.73, -3.293], [0.571, -0.326, -0.917], [0.139, 0.662, 0.156], [-0.231, 1.914, -0.394], [1.269, 0.944, 1.121], [1.526, -0.178, 1.898], [0.947, 2.344, 2.294], [-0.707, 1.883, 2.809], [1.846, 1.941, 3.424], [-2.48, -2.405, -1.773], [-1.025, -2.767, -0.82], [-2.18, -1.534, -0.276], [0.64, -2.532, -2.792], [0.798, -1.12, -3.857], [-0.613, -2.167, -3.996], [0.932, -1.246, -0.452], [1.391, 0.119, -1.487], [-0.69, 0.232, 0.731], [-0.775, 1.745, -1.171], [2.155, 1.284, 0.571], [1.947, 0.169, 2.709], [-0.935, 2.505, 3.67], [-1.402, 2.092, 1.998], [-0.712, 0.832, 3.091]]}

1207 meV higher:
{"atoms": ["C", "P", "C", "C", "C", "O", "C", "O", "S", "C", "O", "H", "H", "H", "H", "H", "H", "H", "H", "H", "H", "H", "H", "H", "H", "H"],
 "positions": [[-1.7, -1.975, -1.149], [-0.808, -0.681, -2.094], [0.094, -1.73, -3.293], [0.571, -0.326, -0.917], [0.139, 0.662, 0.156], [-0.231, 1.914, -0.394], [1.269, 0.944, 1.121], [1.526, -0.178, 1.898], [1.055, 2.295, 2.429], [-0.707, 1.883, 2.809], [1.846, 1.941, 3.424], [-2.48, -2.405, -1.773], [-1.025, -2.767, -0.82], [-2.18, -1.534, -0.276], [0.64, -2.532, -2.792], [0.798, -1.12, -3.857], [-0.613, -2.167, -3.996], [0.932, -1.246, -0.452], [1.391, 0.119, -1.487], [-0.69, 0.232, 0.731], [-0.775, 1.745, -1.171], [2.155, 1.284, 0.571], [1.947, 0.169, 2.709], [-0.935, 2.505, 3.67], [-1.402, 2.092, 1.998], [-0.712, 0.832, 3.091]]}

**Cc1ccc(/C=C/OCCC(=O)O)cc1**

377 meV higher:
{"atoms": ["C", "C", "C", "C", "C", "C", "C", "O", "C", "C", "C", "O", "O", "C", "C", "H", "H", "H", "H", "H", "H", "H", "H", "H", "H", "H", "H", "H", "H"],
 "positions": [[-4.59, -0.919, -3.125], [-3.361, -0.699, -2.298], [-3.036, 0.556, -1.799], [-1.931, 0.773, -1.028], [-1.042, -0.304, -0.711], [0.184, 0.019, 0.023], [1.273, -0.753, 0.039], [2.413, -0.63, 0.75], [2.449, 0.52, 1.646], [3.786, 0.479, 2.339], [3.947, 1.603, 3.312], [3.058, 2.452, 3.534], [5.119, 1.615, 3.908], [-1.303, -1.546, -1.222], [-2.496, -1.746, -1.979], [-5.437, -1.073, -2.489], [-4.529, -1.819, -3.685], [-4.817, -0.077, -3.717], [-3.699, 1.384, -1.997], [-1.65, 1.724, -0.655], [0.138, 0.874, 0.641], [1.353, -1.648, -0.599], [1.646, 0.443, 2.343], [2.318, 1.441, 1.063], [3.886, -0.467, 2.886], [4.585, 0.543, 1.606], [5.091, 2.388, 4.489], [-0.704, -2.391, -0.993], [-2.69, -2.767, -2.359]]}

Relaxed:
{"atoms": ["C", "C", "C", "C", "C", "C", "C", "O", "C", "C", "C", "O", "O", "C", "C", "H", "H", "H", "H", "H", "H", "H", "H", "H", "H", "H", "H", "H", "H"],
 "positions": [[-4.594, -0.932, -3.095], [-3.343, -0.7, -2.295], [-3.039, 0.562, -1.788], [-1.9, 0.771, -1.022], [-1.018, -0.274, -0.736], [0.182, -0.002, 0.064], [1.279, -0.77, 0.035], [2.419, -0.599, 0.747], [2.439, 0.507, 1.632], [3.775, 0.474, 2.335], [3.909, 1.61, 3.306], [3.062, 2.434, 3.537], [5.112, 1.611, 3.912], [-1.333, -1.544, -1.231], [-2.47, -1.746, -2.002], [-5.452, -1.089, -2.44], [-4.496, -1.811, -3.729], [-4.818, -0.077, -3.731], [-3.7, 1.394, -1.997], [-1.683, 1.762, -0.645], [0.157, 0.888, 0.676], [1.36, -1.64, -0.6], [1.618, 0.432, 2.348], [2.318, 1.438, 1.075], [3.902, -0.463, 2.88], [4.593, 0.529, 1.617], [5.11, 2.363, 4.517], [-0.697, -2.388, -0.999], [-2.69, -2.74, -2.372]]}

**C=C/C=C(/[SiH3])C(=O)CC(=O)O**

Relaxed:
{"atoms": ["C", "C", "C", "C", "Si", "C", "O", "C", "C", "O", "O", "H", "H", "H", "H", "H", "H", "H", "H", "H", "H"],
 "positions": [[-3.149, -0.604, 0.409], [-1.884, -0.268, 0.125], [-0.834, -0.399, 1.123], [0.488, -0.128, 1.003], [1.601, -0.114, 2.509], [1.13, 0.299, -0.254], [2.032, 1.127, -0.226], [0.765, -0.333, -1.583], [0.367, 0.699, -2.63], [-0.599, 0.566, -3.328], [1.18, 1.754, -2.732], [-3.419, -0.986, 1.384], [-3.935, -0.499, -0.325], [-1.656, 0.131, -0.854], [-1.189, -0.707, 2.103], [2.863, -0.81, 2.201], [0.872, -0.828, 3.576], [1.893, 1.262, 2.945], [1.678, -0.818, -1.94], [-0.016, -1.077, -1.508], [1.816, 1.731, -1.995]]}

1297 meV higher:
{"atoms": ["C", "C", "C", "C", "Si", "C", "O", "C", "C", "O", "O", "H", "H", "H", "H", "H", "H", "H", "H", "H", "H"],
 "positions": [[-3.182, -0.541, 0.382], [-1.914, -0.257, 0.112], [-0.792, -0.387, 1.088], [0.444, -0.097, 0.903], [1.545, -0.159, 2.541], [1.131, 0.283, -0.291], [2.105, 1.136, -0.233], [0.756, -0.32, -1.585], [0.402, 0.708, -2.594], [-0.632, 0.554, -3.361], [1.148, 1.747, -2.733], [-3.36, -1.003, 1.391], [-3.943, -0.475, -0.347], [-1.712, 0.017, -0.827], [-1.096, -0.716, 2.069], [2.9, -0.791, 2.174], [0.858, -0.81, 3.62], [1.847, 1.253, 2.918], [1.623, -0.819, -1.875], [-0.012, -1.109, -1.476], [1.795, 1.781, -1.971]]}